Bonds broken and formed, computed (isolated molecules, 298.15 K, bond dissociation enthalpies in kcal/mol, machine-learned potential, ±0.6 kcal/mol)

C=CCC=CCOC(C=C)c1ccco1 + ClCl -> Cl + C=CCC=CCOC(Cl)(C=C)c1ccco1; broken H-C in C=CCC=CCOC(C=C)c1ccco1 77.3, Cl-Cl in ClCl 57.8; formed H-Cl in Cl 103.0, C-Cl in C=CCC=CCOC(Cl)(C=C)c1ccco1 62.2; ΔH 135.1 - 165.2 = -30.1 kcal/mol

C=CCOC(C#CC)C=C + CCl -> C=CC(C#CC)OC + C=CCCl; broken O-C in C=CCOC(C#CC)C=C 72.1, C-Cl in CCl 83.6; formed O-C in C=CC(C#CC)OC 85.3, C-Cl in C=CCCl 69.4; ΔH 155.7 - 154.7 = 1.0 kcal/mol